Bonds broken and formed (computed, gas phase, 298.15 K, bond dissociation enthalpies in kJ/mol, ±2 kJ/mol)

CCC1CCC(F)CC1 + ammonia (N) → NF + ethylcyclohexane (CCC1CCCCC1): ΔH 227 kJ/mol
  broken: F-C in CCC1CCC(F)CC1 484, N-H in ammonia (N) 449
  formed: F-N in NF 292, C-H in ethylcyclohexane (CCC1CCCCC1) 414

CC(CO)C[N+](=O)[O-] + hydrogen peroxide (OO) → O=[N+]([O-])CO + CC(O)CO: ΔH -220 kJ/mol
  broken: C-C in CC(CO)C[N+](=O)[O-] 382, O-O in hydrogen peroxide (OO) 210
  formed: C-O in O=[N+]([O-])CO 404, C-O in CC(O)CO 408

ClCC(Br)CCl + chloromethane (CCl) → CC(Br)(CCl)CCl + hydrogen chloride (Cl): ΔH -46 kJ/mol
  broken: C-H in ClCC(Br)CCl 406, C-Cl in chloromethane (CCl) 350
  formed: C-C in CC(Br)(CCl)CCl 371, H-Cl in hydrogen chloride (Cl) 431

NC=S + chloromethane (CCl) → methylamine (CN) + S=CCl: ΔH 80 kJ/mol
  broken: N-C in NC=S 415, C-Cl in chloromethane (CCl) 350
  formed: N-C in methylamine (CN) 352, C-Cl in S=CCl 333